Reaction thermochemistry (computed, isolated molecules, 298.15 K, ±0.03 eV)

reaction: ΔH (eV), ΔG (eV)
CCC1CCCC(CO)C1 -> C=C1CCCC(CC)C1 + O: 0.284, -0.192
CCC1CCCC(CO)C1 + ClCl -> CC(Cl)C1CCCC(CO)C1 + Cl: -1.382, -1.342